## Proton affinities (calculated, gas phase, 298.15 K, ±0.02 eV)

### CC(=O)c1ccc2c(C)c[nH]c2c1

| ion formed | atom | proton affinity (eV) |
| --- | --- | --- |
| CC(=[OH+])c1ccc2c(C)c[nH]c2c1 | O | 9.427 |

### CC(=CCC#N)C(C)C

| ion formed | atom | proton affinity (eV) |
| --- | --- | --- |
| CC(=CCC#[NH+])C(C)C | N | 8.434 |

### NCC(O)CC(=O)O

| ion formed | atom | proton affinity (eV) |
| --- | --- | --- |
| [NH3+]CC(O)CC(=O)O | N | 9.884 |

### CC(=O)CC(Cl)CCN

| ion formed | atom | proton affinity (eV) |
| --- | --- | --- |
| CC(=O)CC(Cl)CC[NH3+] | N | 10.004 |

### O=C(O)CC(O)C(O)[SiH3]

| ion formed | atom | proton affinity (eV) |
| --- | --- | --- |
| O=C(O)CC(O)C([OH2+])[SiH3] | O | 9.013 |
| OC(=[OH+])CC(O)C(O)[SiH3] | O | 8.925 |
| O=C(O)CC([OH2+])C(O)[SiH3] | O | 8.809 |